**Proton affinities, computed (isolated molecules, 298.15 K, machine-learned potential, ±0.02 eV)**

CC(=O)CC(=O)NCF:

ion formed: atom | proton affinity (eV)
- CC(=O)CC(=[OH+])NCF: O | 9.126

CC(=O)COCCN:

- CC(=O)COCC[NH3+]: N | 10.106

COC(=O)C=CC=CN:

- COC(=[OH+])C=CC=CN: O | 9.531
- COC(=O)C=CC=C[NH3+]: N | 9.355

O=Cn1ccc(=O)cc1:

- O=c1ccn(C=[OH+])cc1: O | 8.193